# Dissociation curves of methanethiol, CS and acetamide, CC(N)=O, S···H, calculated (gas phase, molecules kept rigid in the shapes that they have in contact, zero with the same shapes far apart, machine-learned potential, ±0.1 kcal/mol)

distance (Å): interaction energy (kcal/mol)
2.13: -3.6
2.33: -6.0
2.53: -6.5
2.73: -6.2
2.93: -5.5
3.23: -4.4
3.53: -3.4
4.03: -2.1
4.53: -1.4
5.53: -0.6
6.53: -0.3
8.53: -0.1